Bonds broken and formed (computed, gas phase, 298.15 K, bond dissociation enthalpies in kJ/mol, from a machine-learned potential, ±2 kJ/mol):

COCCC(O)C(C)(C)C + Br → CBr + COCCC(O)C(C)C; broken C-C in COCCC(O)C(C)(C)C 365.3, Br-H in Br 364.7; formed C-Br in CBr 293.5, C-H in COCCC(O)C(C)C 406.7; ΔH 730.0 - 700.2 = 29.8 kJ/mol